Effects of one substituent, computed (isolated molecules, 298.15 K, from a machine-learned potential, ±0.5 kcal/mol):

Bond dissociation enthalpy

substituent	molecule	product	bond dissociation enthalpy (kcal/mol)
carboxy	Nc1ccc(C#CCC(=O)O)cc1	[C]#Cc1ccc(N)cc1 + [CH2]C(=O)O	111.7
H	CC#Cc1ccc(N)cc1	[CH3] + [C]#Cc1ccc(N)cc1	118.6
cyano	N#CCC#Cc1ccc(N)cc1	[CH2]C#N + [C]#Cc1ccc(N)cc1	107.4
trifluoromethoxy	Nc1ccc(C#CCOC(F)(F)F)cc1	[C]#Cc1ccc(N)cc1 + [CH2]OC(F)(F)F	115.2
cyclobutyl	Nc1ccc(C#CCC2CCC2)cc1	[C]#Cc1ccc(N)cc1 + [CH2]C1CCC1	117.5
isopropenyl	C=C(C)CC#Cc1ccc(N)cc1	[CH2]C(=C)C + [C]#Cc1ccc(N)cc1	104.7

substituent	molecule	product	bond dissociation enthalpy (kcal/mol)
carboxymethyl	O=C(O)CCc1cccc(Br)c1	[CH2]CC(=O)O + Brc1c[c]ccc1	103.3
hydroxy	OCc1cccc(Br)c1	[CH2]O + Brc1c[c]ccc1	99.1
chloromethyl	ClCCc1cccc(Br)c1	[CH2]CCl + Brc1c[c]ccc1	102.7
acetyl	CC(=O)Cc1cccc(Br)c1	[CH2]C(C)=O + Brc1c[c]ccc1	96.9
2-hydroxyethyl	OCCCc1cccc(Br)c1	[CH2]CCO + Brc1c[c]ccc1	104.1
H	Cc1cccc(Br)c1	[CH3] + Brc1c[c]ccc1	103.5
dimethylamino	CN(C)Cc1cccc(Br)c1	[CH2]N(C)C + Brc1c[c]ccc1	95.4
propargyl	C#CCCc1cccc(Br)c1	C#CC[CH2] + Brc1c[c]ccc1	103.8

Proton affinity

substituent	molecule	product	proton affinity (kcal/mol)
acetamido	CC(=O)Nc1cc(CN)no1	CC(=O)Nc1cc(CN)[nH+]o1	221.2
fluoromethyl	NCc1cc(CF)on1	NCc1cc(CF)o[nH+]1	212.8
ethynyl	C#Cc1cc(CN)no1	C#Cc1cc(CN)[nH+]o1	214.3
H	NCc1ccon1	NCc1cco[nH+]1	214.0
hydroxymethyl	NCc1cc(CO)on1	NCc1cc(CO)o[nH+]1	218.3
carboxymethyl	NCc1cc(CC(=O)O)on1	NCc1cc(CC(=O)O)o[nH+]1	217.9
mercapto	NCc1cc(S)on1	NCc1cc(S)o[nH+]1	216.1
carbamoyl	NCc1cc(C(N)=O)on1	NCc1cc(C(N)=O)o[nH+]1	210.7